Conformers (calculated, gas phase, atoms numbered as in the SMILES, hydrogens last, machine-learned potential, ±0.1 kcal/mol)

**C#CC(O)(O)CC(=C)C**

conformer	shape	relative energy (kcal/mol)
1	C2-C3-O4-H11 60°; C2-C3-O5-H12 166°; C2-C3-C6-C7 -176°; C3-C6-C7-C8 91°	0.00
2	C2-C3-O4-H11 -53°; C2-C3-O5-H12 -161°; C2-C3-C6-C7 81°; C3-C6-C7-C8 116°	2.10
3	C2-C3-O4-H11 180°; C2-C3-O5-H12 -54°; C2-C3-C6-C7 -53°; C3-C6-C7-C8 114°	2.40
4	C2-C3-O4-H11 -57°; C2-C3-O5-H12 -168°; C2-C3-C6-C7 168°; C3-C6-C7-C8 32°	2.44
5	C2-C3-O4-H11 -46°; C2-C3-O5-H12 36°; C2-C3-C6-C7 -62°; C3-C6-C7-C8 96°	2.95

**C#CC(O)(O)CC=O**

conformer	shape	relative energy (kcal/mol)
1	C2-C3-O4-H10 172°; C2-C3-O5-H11 64°; C2-C3-C6-C7 -174°; C3-C6-C7-O8 23°; hydrogen bond O4-H···O8 1.94 Å	0.00
2	C2-C3-O4-H10 -61°; C2-C3-O5-H11 -62°; C2-C3-C6-C7 67°; C3-C6-C7-O8 12°; hydrogen bond O5-H···O8 2.05 Å	0.78
3	C2-C3-O4-H10 -179°; C2-C3-O5-H11 180°; C2-C3-C6-C7 -180°; C3-C6-C7-O8 0°; hydrogen bond O4-H···O8 2.21 Å; hydrogen bond O5-H···O8 2.20 Å	2.45
4	C2-C3-O4-H10 -51°; C2-C3-O5-H11 179°; C2-C3-C6-C7 -56°; C3-C6-C7-O8 140°	2.61

**C#CC(O)(O)CCC**

conformer	shape	relative energy (kcal/mol)
1	C2-C3-O4-H10 178°; C2-C3-O5-H11 53°; C2-C3-C6-C7 62°; C3-C6-C7-C8 -180°	0.00
2	C2-C3-O4-H10 -179°; C2-C3-O5-H11 53°; C2-C3-C6-C7 -61°; C3-C6-C7-C8 180°	0.12
3	C2-C3-O4-H10 180°; C2-C3-O5-H11 54°; C2-C3-C6-C7 -179°; C3-C6-C7-C8 -178°	0.49
4	C2-C3-O4-H10 40°; C2-C3-O5-H11 -44°; C2-C3-C6-C7 61°; C3-C6-C7-C8 -179°	0.77
5	C2-C3-O4-H10 40°; C2-C3-O5-H11 -45°; C2-C3-C6-C7 179°; C3-C6-C7-C8 180°	1.19

**C#CC(O)(O)CCC(=O)O**

conformer	shape	relative energy (kcal/mol)
1	C2-C3-O4-H12 -162°; C2-C3-O5-H13 -61°; C2-C3-C6-C7 -157°; C3-C6-C7-C8 -69°; C6-C7-C8-O9 13°; hydrogen bond O4-H···O9 1.81 Å	0.00
2	C2-C3-O4-H12 -159°; C2-C3-O5-H13 -59°; C2-C3-C6-C7 68°; C3-C6-C7-C8 82°; C6-C7-C8-O9 -1°; hydrogen bond O4-H···O9 2.05 Å	0.04
3	C2-C3-O4-H12 -55°; C2-C3-O5-H13 -177°; C2-C3-C6-C7 -62°; C3-C6-C7-C8 -179°; C6-C7-C8-O9 0°	1.92
4	C2-C3-O4-H12 175°; C2-C3-O5-H13 -52°; C2-C3-C6-C7 61°; C3-C6-C7-C8 178°; C6-C7-C8-O9 -2°	2.30

**C#CCC(C)(O)O**

conformer	shape	relative energy (kcal/mol)
1	C2-C3-C4-C5 170°; C3-C4-O6-H14 173°; C3-C4-O7-H15 -51°	0.00
2	C2-C3-C4-C5 -180°; C3-C4-O6-H14 51°; C3-C4-O7-H15 -52°	0.41
3	C2-C3-C4-C5 -60°; C3-C4-O6-H14 55°; C3-C4-O7-H15 180°	1.11
4	C2-C3-C4-C5 65°; C3-C4-O6-H14 170°; C3-C4-O7-H15 60°	1.99
5	C2-C3-C4-C5 180°; C3-C4-O6-H14 -170°; C3-C4-O7-H15 170°	5.83

**C#CCC(O)(O)C#C**

conformer	shape	relative energy (kcal/mol)
1	C2-C3-C4-O5 -68°; C3-C4-O5-H12 180°; C3-C4-O6-H13 -51°	0.00
2	C2-C3-C4-O5 -57°; C3-C4-O5-H12 63°; C3-C4-O6-H13 -180°	1.06
3	C2-C3-C4-O5 176°; C3-C4-O5-H12 174°; C3-C4-O6-H13 55°	1.88
4	C2-C3-C4-O5 62°; C3-C4-O5-H12 -50°; C3-C4-O6-H13 50°	2.15
5	C2-C3-C4-O5 -60°; C3-C4-O5-H12 -163°; C3-C4-O6-H13 165°	3.71